Computed conformers of NCC/C=C/C(F)(F)F (gas phase, atoms numbered as in the SMILES, hydrogens last, ±0.1 kcal/mol)

conformer: shape | relative energy (kcal/mol)
1: H10-N1-C2-C3 64°; N1-C2-C3-C4 -67°; C2-C3-C4-C5 114°; C4-C5-C6-F7 -119° | 0.00
2: H10-N1-C2-C3 -72°; N1-C2-C3-C4 -63°; C2-C3-C4-C5 -125°; C4-C5-C6-F7 2° | 0.52
3: H10-N1-C2-C3 -68°; N1-C2-C3-C4 179°; C2-C3-C4-C5 119°; C4-C5-C6-F7 0° | 0.77
4: H10-N1-C2-C3 58°; N1-C2-C3-C4 -179°; C2-C3-C4-C5 -117°; C4-C5-C6-F7 -1° | 0.87
5: H10-N1-C2-C3 -177°; N1-C2-C3-C4 179°; C2-C3-C4-C5 -2°; C4-C5-C6-F7 0° | 0.99